Geometry (calculated, isolated molecules, Å, at the energy minimum)

38
C15H16N4O3
C -0.6296 1.7775 -2.5810
H 0.6527 3.9215 -2.0448
H 2.7110 -4.2465 0.8955
O -1.1446 3.0057 -2.5258
H 1.7662 -1.5709 4.9757
C 3.2082 -3.9159 2.9603
C 2.9419 -3.1565 4.1225
N 0.8671 -2.4312 0.5966
C -0.5455 3.7293 -0.2537
O 0.4333 1.4540 -2.1067
H -2.3337 2.7811 -0.0377
H -0.0323 2.8098 0.0202
C 1.2747 -1.9053 2.9159
C -0.3068 -0.7034 1.7892
C 1.9915 -2.1680 4.1038
H -2.4722 4.4104 -0.1099
C -1.0482 -0.5525 -3.5190
N -1.9056 3.6526 0.2468
H 3.9620 -4.6896 2.9937
H -0.0030 -0.6955 -3.2822
C 1.5409 -2.6647 1.7553
C -1.5635 0.8340 -3.2489
N 0.3330 -0.9190 2.9089
C -0.3950 3.9633 -1.7498
H -0.3330 -1.8755 -1.3347
H 3.4940 -3.3605 5.0286
H -0.8222 4.9210 -2.0385
H -0.0209 4.5484 0.2440
C 2.5227 -3.6795 1.7958
O -2.0597 0.4866 -0.1627
H -3.0252 -0.6411 -2.5184
C -1.9974 -0.3332 -2.3865
N -0.6759 -1.2768 -0.6008
H -2.3072 1.2744 -3.8928
H -1.4153 -1.0629 -4.3951
C -0.0256 -1.4760 0.6186
C -1.5820 -0.3178 -0.9417
H -1.0549 0.0726 1.7592

Structure: NCCOC(=O)[C@H]1C[C@H]1C(=O)Nc1cnc2ccccc2n1